# Calculated reaction energies (isolated molecules, 298.15 K, ±0.6 kcal/mol)

reaction                                    type                                ΔH (kcal/mol)
N#CC1CNCOC1 + ClCl -> N#CC1CNCOC1Cl + Cl    chlorination of a saturated carbon  -32.3
N#CC1CNCOC1 + C -> C#N + CC1CNCOC1          exchange of groups with methane     8.1
N#CC1CNCOC1 + O -> NC(=O)C1CNCOC1           addition of water to the C≡N bond   -17.4
N#CC1CNCOC1 + ClCl -> N#CC1CNC(Cl)OC1 + Cl  chlorination of a saturated carbon  -33.5